**Electron affinities of radicals (computed, isolated molecules, 298.15 K, machine-learned potential, ±1.9 kJ/mol)**

radical: anion; electron affinity (kJ/mol)
- [CH2]S(=O)CC(=O)CO: [CH2-]S(=O)CC(=O)CO; 235.8
- CS(=O)[CH]C(=O)CO: CS(=O)[CH-]C(=O)CO; 293.2
- CS(=O)CC(=O)[CH]O: CS(=O)CC(=O)[CH-]O; 194.4
- CS(=O)CC(=O)C[O]: CS(=O)CC(=O)C[O-]; 257.9